**Reaction energies (computed, gas phase, 298.15 K, from a machine-learned potential, ±0.03 eV)**

reaction: heat of reaction (eV)
- C=CC=CC(=O)c1ccc(OC)cc1 + hydrogen cyanide (C#N) → C=CC=CC(O)(C#N)c1ccc(OC)cc1: -0.214
- Fc1cc(Cl)co1 + chlorine (ClCl) → Fc1cc(Cl)c(Cl)o1 + hydrogen chloride (Cl): -1.077
- C=CC1CC(C#N)C(=O)O1 + water (O) → CC(O)C1CC(C#N)C(=O)O1: -0.622
- C#Cc1cc(OC(C)=O)cc(C(C)=O)c1 + hydrogen cyanide (C#N) → C#Cc1cc(OC(C)=O)cc(C(C)(O)C#N)c1: -0.351
- COC(=O)c1ccc2nc(O)[nH]c2c1 + chlorine (ClCl) → COC(=O)c1cc(Cl)c2nc(O)[nH]c2c1 + hydrogen chloride (Cl): -1.212
- COC(=O)c1ncc(CN)cn1 + methane (C) → methylamine (CN) + COC(=O)c1ncc(C)cn1: 0.158
- C=CN1CC(S)CC1=O + hydrogen bromide (Br) → CC(Br)N1CC(S)CC1=O: -0.722
- Brc1ccc(Br)cc1 + hydrogen chloride (Cl) → Clc1ccc(Br)cc1 + hydrogen bromide (Br): 0.046
- Cc1cccc(S(C)(=O)=O)n1 + chlorine (ClCl) → Cc1cccc(S(=O)(=O)CCl)n1 + hydrogen chloride (Cl): -1.015
- CCN1CCC(O)CC1 + chlorine (ClCl) → CCN1CCC(O)C(Cl)C1 + hydrogen chloride (Cl): -1.431
- CC(=O)Nc1cnc(C(F)(F)F)cn1 + nitric acid (O[N+](=O)[O-]) → CC(=O)Nc1cnc(C(F)(F)F)c([N+](=O)[O-])n1 + water (O): -0.861
- CC(=O)OC(CN)NC(=O)c1ccccc1 + methane (C) → CC(=O)OC(CN)NC=O + toluene (Cc1ccccc1): 0.383